Geometry (calculated, isolated molecules, Å, at the energy minimum)

49
C15H27ClN2O4
H 0.045 -1.689 1.577
H 0.525 0.510 -4.138
H 0.087 -3.661 -2.969
O 0.846 -1.413 -2.441
C -0.689 -3.537 -2.220
H 0.266 1.945 3.734
N -0.161 -3.801 -0.932
C -0.495 2.544 -2.296
C -0.704 2.273 -3.804
O -1.408 0.510 2.822
C 0.202 -0.627 1.368
C 1.633 -0.491 0.865
Cl -2.700 0.217 -2.458
H 1.794 0.509 0.449
H 3.362 1.147 1.693
C -0.271 1.173 -1.642
C 3.122 0.415 2.474
H -3.260 -0.169 3.250
O 2.592 -0.752 1.872
C -0.766 1.072 -0.209
H -1.955 -1.006 4.122
H -1.640 -0.607 0.516
C 2.196 1.037 3.502
C -0.911 0.174 -2.616
C -0.351 -1.230 -2.446
H -1.533 -4.185 -2.427
H -0.003 2.824 -4.427
H 0.873 2.010 2.095
H 0.179 -0.579 3.521
H 0.349 3.205 -2.109
C 0.801 1.371 2.977
O -1.255 -2.199 -2.385
H 2.672 1.947 3.873
H 1.791 -1.204 0.056
H 2.101 0.357 4.352
H -1.708 2.566 -4.103
H -0.856 -3.671 -0.213
H -1.795 1.427 -0.163
H -0.184 1.749 0.417
C -0.525 0.760 -3.976
H 4.055 0.112 2.947
H 0.793 0.921 -1.672
H -1.113 0.335 -4.787
H -2.248 -1.358 2.410
H 0.630 -3.203 -0.740
C -2.252 -0.565 3.165
N -0.707 -0.309 0.277
C -0.044 0.128 2.712
H -1.379 3.018 -1.868

Structure: CO[C@@H]1CCCOC[C@@H]1NC[C@@H]1CCC[C@@]1(Cl)C(=O)OCN